Reaction enthalpies from bond strengths, computed (isolated molecules, 298.15 K, bond dissociation enthalpies in kJ/mol, ±2 kJ/mol):

O=Cc1ncc(F)cn1 + ClCl → Fc1cnc(Cl)nc1 + O=CCl: ΔH -110.3 kJ/mol
  broken: C-C in O=Cc1ncc(F)cn1 386.4, Cl-Cl in ClCl 242.0
  formed: C-Cl in Fc1cnc(Cl)nc1 391.6, C-Cl in O=CCl 347.1